**Calculated conformers of C#CC/C=C\C=C/C(F)(F)F (gas phase, atoms numbered as in the SMILES, hydrogens last, ±0.4 kJ/mol)**

| conformer | shape | ΔE (kJ/mol) |
| --- | --- | --- |
| 1 | C2-C3-C4-C5 124°; C4-C5-C6-C7 179°; C6-C7-C8-F9 -179° | 0.00 |
| 2 | C2-C3-C4-C5 134°; C4-C5-C6-C7 57°; C6-C7-C8-F9 14° | 12.59 |
| 3 | C2-C3-C4-C5 -125°; C4-C5-C6-C7 63°; C6-C7-C8-F9 18° | 16.12 |